Calculated geometry and vibrations (gas phase, Å, at the energy minimum):

**CS[C@@H]1CS[C@@H](C(=O)[C@@H]2CCc3[nH]ncc32)[C@@H]2OC[C@H]21, C14H18N2O2S2**

38
C14H18N2O2S2
H 2.0507 0.3322 -0.7718
H 1.1405 3.1763 -0.0898
C 2.8948 -0.4797 1.5088
H 3.5829 -0.6373 2.3390
H -4.4899 -0.2366 0.3770
H 0.2607 1.3780 1.4622
S 1.2964 -1.0804 2.1536
H -0.5910 -0.4325 -2.5502
H 3.7181 3.2455 -0.7544
C -2.1802 -1.0853 -1.0919
C 0.1618 -0.6422 0.7906
H 2.7071 1.6454 1.8932
N -2.8434 -2.6409 -2.4725
H -2.3041 0.6251 0.2408
H 4.0777 3.6351 0.9482
C 4.4094 3.0853 0.0695
O -1.5031 -1.5355 2.2499
N -1.8159 -2.0273 -3.1085
C 1.8430 1.0762 0.0017
C -1.4036 -1.0793 -2.2668
C -4.0163 -2.2916 -0.1146
H -3.7427 -3.1725 0.4686
C -3.0878 -2.0946 -1.2671
H 1.4151 2.4799 -1.7215
H -3.8266 -1.1289 1.7523
C -1.2634 -0.9450 1.2224
C 0.4488 0.8176 0.5384
C 2.9199 0.9849 1.0493
H 3.2165 -1.1157 0.6821
O -0.1142 1.5563 -0.5775
H 5.3919 3.4476 -0.2225
H -3.3181 -3.3902 -2.9389
H -5.0621 -2.3890 -0.4011
S 4.5922 1.3331 0.4470
H 0.3815 -1.2282 -0.1051
C -3.7549 -0.9813 0.6783
C -2.3521 -0.4662 0.2691
C 1.1605 2.2616 -0.6876

Harmonic vibrations (cm^-1): 24, 30, 52, 62, 71, 75, 112, 140, 163, 176, 193, 205, 225, 236, 251, 276, 311, 323, 347, 360, 404, 418, 453, 504, 510, 536, 608, 664, 676, 682, 704, 718, 727, 747, 779, 811, 846, 853, 880, 888, 902, 907, 927, 963, 971, 975, 977, 986, 1018, 1033, 1052, 1063, 1090, 1093, 1118, 1134, 1152, 1171, 1175, 1179, 1190, 1195, 1203, 1215, 1222, 1255, 1264, 1280, 1290, 1298, 1308, 1323, 1334, 1336, 1345, 1358, 1361, 1399, 1413, 1436, 1454, 1474, 1477, 1482, 1490, 1500, 1522, 1552, 1612, 1764, 3002, 3032, 3040, 3043, 3045, 3050, 3053, 3055, 3059, 3075, 3102, 3110, 3127, 3132, 3140, 3147, 3255, 3688
Zero-point energy: 810.1 kJ/mol
Entropy at 298.15 K (vibrations below 60 cm^-1 counted as 60): 590.2 J/(mol K)
Rotational constants (GHz): 0.586, 0.163, 0.147

**CS[C@@H]1CS[C@@](C(N)=O)([C@@H](C(C)C)[C@@H](CCO)C(=O)O)[C@H]1Cl, C14H24ClNO4S2**

46
C14H24ClNO4S2
Cl -0.9606 3.0767 -0.3174
H -4.0492 -0.0723 1.2433
H 0.3627 -2.4063 -0.4258
C -1.1957 -3.7662 0.0307
H -2.0524 -1.5949 -1.0647
O -0.2335 -4.7515 0.3849
S -0.0718 0.5168 1.9627
C -0.8252 0.0677 -0.6734
H 1.0535 2.1759 3.2908
H -1.6117 0.8013 -0.5218
H -2.2869 1.3280 -2.6137
C -0.5574 0.0772 -2.2024
H -0.5890 -2.0500 -2.6689
O -3.4134 -0.1166 0.5186
C 1.7178 0.0069 -0.1783
H 0.1293 0.9001 -2.4054
H -1.5113 -3.8977 -1.0110
H -0.2191 -2.3071 1.2289
C 0.3468 0.6451 0.1797
C -1.4598 -1.2699 -0.2011
H 1.0336 -1.4228 -2.3332
C 3.4442 3.5393 2.5580
H 4.5248 3.4794 2.6630
O 2.2807 0.3388 -1.2089
H -0.4447 2.8033 2.5766
H 2.9863 3.2567 3.5035
H 1.8448 -1.0027 1.5866
C -1.8654 0.3757 -2.9338
O -2.6233 -1.6948 1.8891
C -0.5313 -2.4154 0.1903
C 0.0720 -1.1882 -2.7810
S 2.9975 2.4074 1.2303
H 3.1469 -1.2465 0.4661
H 1.1647 2.3170 -0.9466
H -1.6967 0.4181 -4.0099
H -2.0751 -3.8335 0.6732
H 3.1685 4.5604 2.3012
H 1.1201 3.8475 1.1539
C 0.4468 2.2072 2.3898
C -2.5168 -1.0635 0.8702
H -2.6124 -0.3996 -2.7504
C 0.5654 2.1651 -0.0551
N 2.2150 -0.9243 0.6560
C 1.2142 2.7624 1.1929
H 0.2365 -1.0459 -3.8491
H -0.6693 -5.6041 0.4116

Harmonic vibrations (cm^-1): 20, 40, 46, 62, 68, 83, 90, 100, 111, 115, 123, 135, 148, 163, 176, 178, 199, 211, 219, 226, 235, 244, 262, 274, 277, 288, 312, 319, 341, 372, 376, 413, 425, 435, 464, 521, 532, 552, 576, 585, 615, 657, 675, 689, 704, 732, 743, 756, 779, 789, 826, 848, 886, 926, 929, 932, 950, 973, 975, 976, 990, 1002, 1016, 1048, 1071, 1078, 1091, 1104, 1121, 1124, 1144, 1158, 1172, 1202, 1210, 1224, 1242, 1246, 1248, 1285, 1295, 1300, 1307, 1318, 1320, 1334, 1355, 1360, 1362, 1373, 1390, 1402, 1409, 1427, 1437, 1461, 1474, 1482, 1483, 1490, 1495, 1504, 1511, 1522, 1531, 1608, 1738, 1805, 2989, 3014, 3027, 3034, 3041, 3066, 3068, 3068, 3077, 3077, 3095, 3103, 3115, 3123, 3128, 3134, 3143, 3145, 3148, 3152, 3578, 3714, 3775, 3861
Zero-point energy: 996.6 kJ/mol
Entropy at 298.15 K (vibrations below 60 cm^-1 counted as 60): 709.2 J/(mol K)
Rotational constants (GHz): 0.321, 0.174, 0.164

**CS[C@@H]1CS[C@H](C)N1, C5H11NS2**

19
C5H11NS2
H 1.6827 1.2148 -0.2488
H -0.7804 2.9422 0.2767
H -1.1559 0.6166 -0.1252
H -1.3950 -3.2566 -2.0090
H 0.1689 2.9248 -1.2257
N -0.1948 0.3636 -0.3393
H 0.3136 -2.8492 -1.7759
C -0.7066 -2.4864 -1.6709
C 0.1171 -0.8658 0.3748
H -0.8270 -0.6088 2.3145
C 0.2105 2.7802 -0.1468
C 0.6903 1.3835 0.1676
H 0.8851 3.5210 0.2782
H 1.1002 -1.2029 0.0388
S 0.8320 1.1163 2.0072
C 0.1723 -0.5696 1.8811
H -0.8456 -1.5850 -2.2605
S -1.0834 -2.1647 0.0617
H 0.8161 -1.2740 2.4015

Harmonic vibrations (cm^-1): 69, 97, 125, 143, 172, 242, 268, 310, 380, 447, 485, 523, 632, 732, 758, 838, 873, 908, 955, 973, 983, 1010, 1051, 1088, 1131, 1166, 1183, 1243, 1249, 1296, 1332, 1355, 1387, 1418, 1469, 1474, 1493, 1494, 1497, 1501, 3041, 3046, 3051, 3060, 3070, 3123, 3129, 3130, 3141, 3158, 3471
Zero-point energy: 419.7 kJ/mol
Entropy at 298.15 K (vibrations below 60 cm^-1 counted as 60): 404.5 J/(mol K)
Rotational constants (GHz): 2.751, 0.878, 0.711

**CS[C@@H]1CS[C@@H](N(C=O)S(=O)(=O)[C@@]2(C[C@@H](N)O)CC[C@@H](S)S2)S1, C11H20N2O4S6**

43
C11H20N2O4S6
S -3.3060 0.8005 -4.2155
C 4.1097 0.1501 -0.2967
H -3.3625 1.7362 0.5377
H -0.7037 -0.2948 3.8506
C -1.8233 -0.1345 2.2534
S -0.7838 1.4845 -0.5362
C -1.6965 -0.7262 0.8477
H -2.3614 -1.5877 0.7718
H -4.0929 0.1590 0.3014
O -0.7224 -0.6882 2.9751
H 4.0555 -1.9794 -0.6004
N 0.6337 0.6509 -0.8121
C -3.4286 0.8941 -0.1523
C -3.5892 0.2104 -2.5330
H -3.2656 0.0080 3.6875
C 1.5084 0.3289 0.3334
S -2.1805 -0.7451 -1.8486
C 6.2203 -1.9896 1.1415
C 1.0218 0.4091 -2.1357
C -2.0654 0.2034 -0.3109
H 0.9208 0.5380 1.2226
H -4.4139 -0.4935 -2.6293
H -1.7283 0.9495 2.2351
N -3.1195 -0.4456 2.7959
H 4.0268 0.2206 -1.3755
C 3.7611 -1.2615 0.1669
H -3.2111 -1.4447 2.9341
S 4.5346 -1.7438 1.7321
S 1.9689 -1.4242 0.3993
H -3.4392 2.2372 -1.8384
H 0.2577 0.6964 -2.8592
O -1.0709 2.2085 -1.7338
H 6.6651 -1.0612 0.7889
C -3.9259 1.3178 -1.5270
H -5.0009 1.4920 -1.5229
H 6.7986 -2.3516 1.9883
H -2.3352 1.6608 -3.8798
O -0.6159 2.1813 0.6998
O 2.0872 -0.0678 -2.4270
H 5.1165 0.4166 0.0225
H 6.2465 -2.7376 0.3509
H -0.6861 -1.1097 0.7155
S 2.9955 1.3331 0.4822

Harmonic vibrations (cm^-1): 9, 18, 23, 31, 41, 45, 76, 89, 106, 117, 133, 153, 164, 170, 176, 188, 198, 200, 226, 236, 254, 263, 279, 287, 303, 306, 322, 329, 356, 364, 365, 392, 401, 427, 441, 472, 484, 494, 498, 525, 550, 566, 611, 627, 658, 678, 728, 742, 748, 758, 774, 795, 807, 835, 850, 866, 907, 926, 932, 951, 971, 973, 980, 1014, 1016, 1025, 1030, 1050, 1056, 1088, 1120, 1150, 1155, 1156, 1175, 1189, 1206, 1214, 1217, 1234, 1247, 1257, 1266, 1295, 1307, 1311, 1351, 1356, 1357, 1373, 1386, 1404, 1421, 1447, 1458, 1475, 1476, 1479, 1488, 1489, 1499, 1666, 1768, 2691, 3039, 3057, 3061, 3062, 3079, 3080, 3086, 3103, 3104, 3110, 3120, 3124, 3133, 3142, 3145, 3161, 3500, 3593, 3832
Zero-point energy: 855.9 kJ/mol
Entropy at 298.15 K (vibrations below 60 cm^-1 counted as 60): 724.4 J/(mol K)
Rotational constants (GHz): 0.307, 0.110, 0.095